**Geometry (calculated, gas phase, Å, at the energy minimum)**

C[C@H]1SCC[C@@H]2CCN[C@H]21, C8H15NS:

Rotational constants (GHz): 1.893, 0.972, 0.751

25
C8H15NS
C 0.956 -0.940 2.023
C 0.568 0.461 1.576
S 1.992 1.437 0.991
C 2.278 0.638 -0.609
C 1.040 0.606 -1.500
C -0.088 -0.144 -0.819
C -1.425 -0.218 -1.545
C -2.389 -0.628 -0.425
N -1.732 -0.215 0.837
C -0.506 0.508 0.492
H 0.060 -1.509 2.271
H 1.493 -1.476 1.242
H 1.604 -0.887 2.895
H 0.214 1.026 2.442
H 3.080 1.215 -1.067
H 2.654 -0.374 -0.447
H 1.296 0.128 -2.450
H 0.722 1.629 -1.719
H 0.241 -1.165 -0.600
H -1.429 -0.917 -2.380
H -1.679 0.772 -1.930
H -3.369 -0.163 -0.541
H -2.537 -1.709 -0.420
H -2.346 0.357 1.397
H -0.698 1.570 0.282

C[C@H]1SCC[C@@H]2CCN[C@@H]21, C8H15NS:

Rotational constants (GHz): 1.610, 1.153, 0.774

25
C8H15NS
C 0.431 0.259 2.732
C 0.159 0.541 1.263
S 1.069 2.037 0.797
C 0.525 2.128 -0.920
C 0.932 0.888 -1.699
C 0.368 -0.408 -1.127
C -1.140 -0.609 -1.314
C -1.531 -1.605 -0.201
N -0.354 -1.770 0.678
C 0.547 -0.647 0.383
H 0.104 1.090 3.354
H -0.096 -0.644 3.030
H 1.499 0.109 2.895
H -0.906 0.754 1.129
H 0.994 3.017 -1.340
H -0.554 2.285 -0.941
H 2.022 0.834 -1.704
H 0.609 0.989 -2.740
H 0.876 -1.240 -1.623
H -1.675 0.334 -1.191
H -1.375 -0.984 -2.309
H -1.826 -2.574 -0.600
H -2.371 -1.227 0.381
H 0.119 -2.630 0.437
H 1.574 -0.924 0.629

CO/C(CBr)=N/CC=O, C5H8BrNO2:

Rotational constants (GHz): 1.294, 0.779, 0.559

17
C5H8BrNO2
C 2.500 -0.224 -0.979
O 1.660 0.828 -0.503
C 0.403 0.471 -0.205
C -0.387 1.668 0.227
Br -1.347 2.400 -1.303
N 0.013 -0.729 -0.323
C -1.350 -1.049 0.014
C -1.617 -1.140 1.499
O -0.908 -0.672 2.353
H 3.458 0.242 -1.178
H 2.083 -0.658 -1.885
H 2.595 -1.002 -0.226
H 0.269 2.453 0.581
H -1.130 1.424 0.973
H -1.606 -2.016 -0.420
H -2.082 -0.334 -0.387
H -2.555 -1.661 1.762

C#C/C=C\[C@H](O)CC#N, C7H7NO:

Rotational constants (GHz): 2.551, 1.040, 0.809

16
C7H7NO
C 2.468 0.177 1.695
C 2.190 -0.023 0.536
C 1.849 -0.246 -0.830
C 0.595 -0.487 -1.235
C -0.581 -0.536 -0.313
O -1.591 -1.271 -0.972
C -1.056 0.892 0.011
C -2.244 0.839 0.860
N -3.190 0.711 1.513
H 2.720 0.346 2.712
H 2.652 -0.206 -1.552
H 0.381 -0.644 -2.284
H -0.292 -1.020 0.624
H -2.334 -1.380 -0.372
H -1.303 1.412 -0.914
H -0.265 1.437 0.523